Electron affinities of radicals (computed, isolated molecules, 298.15 K, ±2 kJ/mol)

radical: anion | electron affinity (kJ/mol)
[NH]C1CCC(F)C1=O: [NH-]C1CCC(F)C1=O | 175
N[C]1CCC(F)C1=O: N[C-]1CCC(F)C1=O | 133
NC1CC[C](F)C1=O: NC1CC[C-](F)C1=O | 184
[NH]NC1CNCNC1: [NH-]NC1CNCNC1 | 56
N[N]C1CNCNC1: N[N-]C1CNCNC1 | 30
NNC1C[N]CNC1: NNC1C[N-]CNC1 | 115
[NH]S(=O)(=O)C1CCc2ncoc2C1: [NH-]S(=O)(=O)C1CCc2ncoc2C1 | 340
NS(=O)(=O)[C]1CCc2ncoc2C1: NS(=O)(=O)[C-]1CCc2ncoc2C1 | 204
CP(C)CC[NH]: CP(C)CC[NH-] | 96
CN(C)c1ccccc1C([NH])=O: CN(C)c1ccccc1C([NH-])=O | 286
[CH2]C(=O)c1ccc([N+](=O)[O-])cn1: [CH2-]C(=O)c1ccc([N+](=O)[O-])cn1 | 248
CN(c1nncs1)C1C[C](C(=O)NC2CCCCC2P(C)C)C1: CN(c1nncs1)C1C[C-](C(=O)NC2CCCCC2P(C)C)C1 | 178
CN(c1nncs1)C1CC(C(=O)[N]C2CCCCC2P(C)C)C1: CN(c1nncs1)C1CC(C(=O)[N-]C2CCCCC2P(C)C)C1 | 311
[CH2]C(=O)Nc1cccc(S)n1: [CH2-]C(=O)Nc1cccc(S)n1 | 209
CC(=O)[N]c1cccc(S)n1: CC(=O)[N-]c1cccc(S)n1 | 295
CC(=O)Nc1cccc([S])n1: CC(=O)Nc1cccc([S-])n1 | 265
[NH]CCNc1cccc(Cl)c1: [NH-]CCNc1cccc(Cl)c1 | 150
NCC[N]c1cccc(Cl)c1: NCC[N-]c1cccc(Cl)c1 | 204